# Conformers of CN(C)c1cc(C=O)nc(C(F)(F)F)n1 (calculated, isolated molecules, atoms numbered as in the SMILES, hydrogens last, ±0.4 kJ/mol)

conformer,shape,relative energy (kJ/mol)
1,C1-N2-C4-C5 -174°; C5-C6-C7-O8 1°; N9-C10-C11-F12 7°,0.0
2,C1-N2-C4-C5 -172°; C5-C6-C7-O8 -1°; N9-C10-C11-F12 -102°,0.2
3,C1-N2-C4-C5 8°; C5-C6-C7-O8 -179°; N9-C10-C11-F12 4°,18.7
4,C1-N2-C4-C5 -172°; C5-C6-C7-O8 -179°; N9-C10-C11-F12 -171°,19.5